Distorted molecules: computed positions (Å) and forces (eV/Å, ±0.009); atoms in the order of the SMILES, hydrogens last

Cc1ccc([C@H]2O[C@H]2CF)cc1

Energy above the relaxed shape: 5.936 eV

{"atoms": ["C", "C", "C", "C", "C", "C", "O", "C", "C", "F", "C", "C", "H", "H", "H", "H", "H", "H", "H", "H", "H", "H", "H"],
 "positions": [[-2.107, 1.595, -2.623], [-0.936, 0.87, -1.871], [-0.495, 1.811, -0.744], [0.697, 1.084, 0.223], [0.971, -0.183, -0.148], [1.771, -0.973, 0.85], [2.298, -0.267, 1.962], [1.583, -1.274, 2.201], [0.259, -0.953, 2.908], [-0.513, -2.061, 3.012], [0.174, -0.984, -0.997], [-0.765, -0.509, -1.85], [-3.062, 1.782, -2.003], [-1.802, 2.625, -3.087], [-2.351, 1.091, -3.339], [-0.594, 2.721, -0.652], [1.04, 1.712, 0.965], [2.59, -1.491, 0.233], [2.198, -2.176, 2.707], [0.383, -0.648, 3.879], [-0.254, -0.134, 2.39], [0.444, -1.902, -1.051], [-1.237, -1.079, -2.505]],
 "forces": [[2.642, 6.321, 6.992], [-2.369, 5.969, 3.675], [5.462, -15.193, -1.088], [-5.628, 2.826, -5.569], [-1.244, -1.277, 3.057], [3.079, -0.164, -5.127], [4.361, 6.179, -1.335], [-3.704, -7.272, 5.471], [0.396, -0.168, -2.034], [-0.854, -1.002, -0.441], [-0.004, 5.071, 0.071], [2.241, 3.457, 2.219], [1.746, -0.362, -0.589], [-0.291, -1.763, 1.182], [-2.986, -5.753, -8.162], [-1.561, 8.986, 0.502], [1.176, 0.588, 1.563], [-1.011, 0.156, 1.5], [-1.736, 1.448, -1.179], [0.976, 0.981, 2.373], [-0.067, -0.4, -0.235], [1.431, -6.115, -0.159], [-2.057, -2.514, -2.687]]}

CC(=O)C/C=C/c1cccc(OC(C)=O)c1

Energy above the relaxed shape: 2.442 eV

{"atoms": ["C", "C", "O", "C", "C", "C", "C", "C", "C", "C", "C", "O", "C", "C", "O", "C", "H", "H", "H", "H", "H", "H", "H", "H", "H", "H", "H", "H", "H", "H"],
 "positions": [[-0.336, 2.849, -3.53], [-0.003, 3.488, -2.264], [0.973, 4.143, -2.087], [-0.942, 3.181, -1.097], [-0.684, 1.88, -0.453], [-1.515, 0.889, -0.557], [-1.159, -0.605, 0.029], [-2.212, -1.425, 0.01], [-1.985, -2.768, 0.592], [-0.752, -3.114, 1.185], [0.268, -2.104, 1.075], [1.476, -2.528, 1.577], [2.124, -1.808, 2.484], [3.411, -2.37, 2.853], [1.618, -0.738, 2.947], [0.023, -0.84, 0.501], [-1.206, 3.367, -4.034], [-0.591, 1.813, -3.425], [0.568, 3.012, -4.229], [-0.964, 4.008, -0.448], [-2.002, 3.168, -1.47], [0.264, 1.871, 0.132], [-2.33, 0.841, -1.063], [-3.127, -1.209, -0.271], [-2.829, -3.407, 0.551], [-0.541, -4.025, 1.593], [3.31, -3.354, 3.314], [3.929, -1.754, 3.618], [4.068, -2.521, 1.975], [0.851, -0.19, 0.564]],
 "forces": [[0.695, 1.172, -3.292], [-1.278, -0.945, 1.584], [1.531, 1.176, 0.073], [-2.13, 0.197, -1.618], [1.916, 1.809, 0.717], [5.453, -4.837, 4.065], [-4.201, 6.766, -3.212], [3.731, -6.055, 3.183], [0.414, 2.408, -0.554], [-0.567, 4.308, -2.501], [-2.103, -1.091, 0.247], [0.647, -0.503, -0.591], [-2.735, 4.697, 1.586], [2.068, -0.469, 0.818], [1.966, -3.445, -1.299], [4.836, -3.529, 2.827], [0.782, -0.529, 0.695], [-0.052, -0.52, 0.088], [-1.463, -0.57, 0.986], [0.598, 0.948, 1.132], [0.813, -0.156, -0.073], [-0.824, -0.498, -0.453], [-5.182, 0.378, -3.21], [-4.131, 1.258, -1.61], [-0.437, -0.841, 0.244], [0.431, -2.146, 1.01], [-0.288, -0.068, -0.177], [-0.479, -0.144, -0.762], [-0.426, 0.223, 0.39], [0.415, 1.007, -0.29]]}

CC(=O)N[C@H]1CC[C@H](c2ccccc2)C1=O

Energy above the relaxed shape: 8.344 eV

{"atoms": ["C", "C", "O", "N", "C", "C", "C", "C", "C", "C", "C", "C", "C", "C", "C", "O", "H", "H", "H", "H", "H", "H", "H", "H", "H", "H", "H", "H", "H", "H", "H"],
 "positions": [[-4.157, -2.173, -2.194], [-2.768, -1.8, -2.153], [-1.929, -2.242, -2.763], [-2.34, -0.753, -1.238], [-0.923, -0.299, -1.053], [-0.258, 0.388, -2.208], [1.087, 1.034, -1.236], [0.479, 1.227, 0.05], [1.387, 0.978, 1.213], [2.048, -0.293, 1.341], [2.84, -0.605, 2.492], [3.194, 0.383, 3.386], [2.519, 1.59, 3.21], [1.788, 1.918, 2.281], [-0.771, 0.352, 0.23], [-1.633, 0.425, 1.079], [-4.169, -3.148, -1.341], [-4.47, -2.348, -2.989], [-4.867, -1.488, -1.53], [-2.92, -0.388, -0.499], [-0.4, -1.205, -0.982], [0.014, 0.061, -2.947], [-0.87, 1.384, -2.182], [1.777, 0.187, -1.369], [1.366, 1.769, -1.675], [0.202, 2.288, 0.155], [1.803, -1.076, 0.711], [3.4, -1.612, 2.527], [3.921, 0.18, 4.079], [2.906, 2.471, 3.919], [1.386, 2.851, 2.226]],
 "forces": [[1.735, 1.329, 17.637], [-1.943, 6.201, 6.131], [6.004, -4.416, -5.783], [-0.709, 0.405, -0.095], [-2.849, -3.962, -2.801], [-4.717, 11.723, 17.673], [-4.366, -11.304, 0.4], [0.081, 1.239, 3.839], [3.045, -1.576, 2.258], [-0.972, 2.294, 2.22], [1.445, -1.191, -1.275], [-2.181, -0.84, -2.188], [8.179, 0.802, 9.605], [-6.679, -0.802, -9.295], [-0.597, 2.627, -0.644], [0.887, -0.255, 0.142], [-0.096, 2.193, -2.967], [-5.02, -3.192, -12.444], [1.544, -0.955, -1.865], [-0.371, -0.183, -0.125], [1.204, -1.806, 0.481], [4.572, -6.696, -13.83], [0.897, -1.592, -1.505], [0.151, 0.538, 0.708], [3.614, 8.92, -5.018], [-0.533, -0.295, -0.121], [-0.287, -1.333, -1.44], [-1.205, 1.59, -0.053], [1.332, -0.061, 1.81], [-1.122, -1.954, -1.271], [-1.045, 2.554, -0.182]]}

CP(C)CBC(F)F

Energy above the relaxed shape: 8.325 eV

{"atoms": ["C", "P", "C", "C", "B", "C", "F", "F", "H", "H", "H", "H", "H", "H", "H", "H", "H", "H"],
 "positions": [[-0.697, -0.67, 2.104], [-1.338, -0.468, 0.51], [-0.127, -1.698, -0.444], [-0.871, 1.162, -0.173], [0.69, 0.981, -0.183], [1.278, 0.799, -1.828], [2.035, 0.106, -1.76], [0.446, 0.511, -2.846], [-0.845, -1.53, 2.656], [0.21, -0.223, 2.265], [-1.296, 0.255, 2.816], [-0.431, -1.619, -1.417], [0.822, -1.486, -0.236], [-0.487, -2.674, 0.0], [-1.401, 1.448, -0.911], [-1.374, 1.727, 0.523], [1.417, 1.311, 0.578], [1.764, 2.097, -2.329]],
 "forces": [[-2.319, 5.233, 3.17], [-1.03, -2.53, -3.46], [-5.229, -0.869, 3.187], [5.073, -2.248, 5.345], [-4.124, 2.138, -5.06], [-22.301, 25.227, 1.201], [26.548, -23.585, 0.493], [-1.909, -0.457, -1.077], [-0.358, -1.889, 0.546], [2.923, 0.288, 0.271], [1.005, -2.641, -1.844], [-0.291, 0.005, -2.59], [3.981, 0.394, 0.574], [0.838, 0.914, -0.667], [-3.085, 0.793, -6.242], [-0.37, 1.816, 2.653], [1.739, -0.09, 2.002], [-1.09, -2.497, 1.5]]}

CS(=O)(=O)O[C@H]1CCC[C@@H]1Cl

Energy above the relaxed shape: 7.899 eV

{"atoms": ["C", "S", "O", "O", "O", "C", "C", "C", "C", "C", "Cl", "H", "H", "H", "H", "H", "H", "H", "H", "H", "H", "H"],
 "positions": [[-0.164, -3.04, -1.04], [-0.227, -1.532, -1.444], [-1.466, -1.067, -2.375], [1.158, -1.025, -2.201], [-0.28, -0.669, -0.181], [-0.848, 0.559, 0.069], [-0.876, 0.754, 1.539], [0.451, 1.306, 1.755], [1.256, 1.413, 0.55], [0.315, 1.536, -0.505], [-0.442, 3.146, -0.732], [-1.216, -3.35, -0.403], [-0.166, -3.751, -1.977], [0.598, -3.454, -0.207], [-1.641, 0.523, -0.492], [-0.805, -0.039, 2.112], [-1.656, 1.542, 1.717], [0.424, 2.451, 2.42], [1.185, 0.836, 2.533], [1.997, 2.553, 0.376], [2.057, 0.791, 0.385], [0.605, 1.201, -1.68]],
 "forces": [[-1.907, -9.97, 4.412], [1.366, 12.813, -10.591], [4.144, -2.872, 4.158], [-5.1, -3.112, 3.328], [1.689, -4.797, 1.873], [4.047, 1.377, -0.392], [-1.305, 4.715, -2.691], [4.791, 4.696, 6.858], [3.416, 6.44, -0.959], [-3.213, -1.697, -5.293], [0.109, 0.193, 0.382], [2.46, 1.073, -2.006], [0.181, 1.772, 1.742], [-1.097, 1.593, -2.271], [-4.973, 0.89, -2.532], [-1.5, -4.339, 2.447], [0.522, -1.236, 0.429], [-0.218, -2.97, -2.294], [-1.898, -0.052, -1.001], [-2.115, -2.964, 1.1], [1.179, -2.22, -0.287], [-0.58, 0.672, 3.585]]}

CCO[SiH2]Cl

Energy above the relaxed shape: 0.655 eV

{"atoms": ["C", "C", "O", "Si", "Cl", "H", "H", "H", "H", "H", "H", "H"],
 "positions": [[0.57, 0.866, -1.665], [0.179, -0.194, -0.637], [-0.197, 0.451, 0.473], [-0.749, -0.381, 1.94], [0.83, -1.506, 2.659], [-0.322, 1.412, -1.865], [0.898, 0.354, -2.584], [1.337, 1.431, -1.262], [1.007, -0.935, -0.353], [-0.653, -0.816, -0.998], [-1.787, -1.375, 1.629], [-1.048, 0.649, 2.888]],
 "forces": [[-0.855, -2.913, -0.679], [1.392, -2.445, -1.65], [-2.243, 0.415, 5.764], [1.895, 0.594, -3.039], [-0.328, 0.258, -0.104], [-0.38, 0.745, -0.216], [-0.032, 0.374, 0.237], [1.391, 1.372, 0.576], [-0.613, 0.947, -0.858], [0.145, 0.022, -0.346], [-0.108, 0.23, 0.003], [-0.262, 0.4, 0.311]]}

FCN1C=CNC=C1

Energy above the relaxed shape: 0.558 eV

{"atoms": ["F", "C", "N", "C", "C", "N", "C", "C", "H", "H", "H", "H", "H", "H", "H"],
 "positions": [[2.623, -0.067, 0.098], [1.777, -1.03, -0.559], [0.424, -0.546, -0.352], [-0.103, -0.693, 0.915], [-1.243, -0.084, 1.292], [-1.929, 0.754, 0.289], [-1.077, 1.243, -0.732], [0.03, 0.54, -1.009], [1.893, -1.984, -0.024], [2.032, -1.023, -1.604], [0.473, -1.29, 1.585], [-1.711, -0.202, 2.276], [-2.48, 1.535, 0.753], [-1.366, 2.124, -1.19], [0.598, 0.871, -1.859]],
 "forces": [[0.127, -0.974, -0.609], [-1.384, 1.665, 1.899], [2.192, -3.455, -0.041], [-1.128, 0.183, 1.488], [0.019, 0.635, -1.144], [-1.316, 0.73, 2.188], [0.809, -2.201, 1.552], [-1.135, 3.561, -2.528], [0.136, 0.404, -0.48], [0.114, -0.132, -0.214], [0.062, -0.32, 0.365], [0.347, 0.132, -0.645], [1.076, -1.49, -0.78], [-0.337, 1.327, -1.025], [0.417, -0.066, -0.023]]}

CC(C)/C=C\OS(C)(=O)=O

Energy above the relaxed shape: 6.440 eV

{"atoms": ["C", "C", "C", "C", "C", "O", "S", "C", "O", "O", "H", "H", "H", "H", "H", "H", "H", "H", "H", "H", "H", "H"],
 "positions": [[1.81, -0.303, 2.19], [0.551, -0.212, 1.381], [-0.567, -1.026, 2.118], [0.142, 1.03, 0.831], [0.038, 1.431, -0.572], [0.809, 0.536, -1.389], [-0.038, 0.622, -2.817], [-1.462, -0.445, -2.6], [0.928, -0.243, -3.608], [-0.44, 1.732, -3.172], [2.086, -1.179, 2.686], [2.498, 0.315, 1.861], [1.552, 0.482, 3.172], [0.632, -0.903, 0.432], [-0.233, -2.116, 2.621], [-0.992, -0.349, 2.846], [-1.468, -1.045, 1.628], [-0.291, 1.751, 1.334], [-0.349, 2.343, -0.964], [-1.075, -1.416, -2.333], [-1.742, -0.547, -3.496], [-2.073, -0.079, -1.751]],
 "forces": [[-4.415, 3.083, 4.455], [-0.044, -6.289, -2.078], [1.845, -0.357, 2.582], [-0.372, 1.486, -7.144], [3.034, -3.951, 6.168], [-3.396, 2.727, -1.538], [12.025, -27.72, 4.148], [3.492, 0.696, 7.922], [-3.081, 3.085, 1.439], [-7.224, 22.547, -6.56], [0.386, -1.498, -0.004], [4.088, 1.984, -2.281], [0.343, -2.165, -1.918], [0.647, 1.152, 1.424], [-0.87, 3.213, -1.567], [0.665, 0.022, 1.598], [-1.772, -1.194, -2.404], [-2.071, 3.264, 3.405], [-0.026, 0.373, -0.106], [0.265, -0.169, 0.359], [-3.298, -0.222, -6.743], [-0.224, -0.067, -1.158]]}